Electron affinities of radicals, calculated (gas phase, 298.15 K, ±0.02 eV)

radical: anion, electron affinity (eV)
- CC(C)([O])CC1CC1: CC(C)([O-])CC1CC1, 2.033
- CC(C)(CC[NH])[N+](=O)[O-]: CC(C)(CC[NH-])[N+](=O)[O-], 1.332
- C=CC[N]C=CCC: C=CC[N-]C=CCC, 1.267